Conformers (calculated, isolated molecules, atoms numbered as in the SMILES, hydrogens last, ±0.4 kJ/mol)

COC(=O)OCCc1ccccc1:

conformer  shape                                                                                     ΔE (kJ/mol)
1          C1-O2-C3-O4 -1°; O2-C3-O5-C6 178°; C3-O5-C6-C7 -81°; O5-C6-C7-C8 -179°; C6-C7-C8-C9 -85°  0.0
2          C1-O2-C3-O4 0°; O2-C3-O5-C6 -180°; C3-O5-C6-C7 180°; O5-C6-C7-C8 180°; C6-C7-C8-C9 89°    2.2
3          C1-O2-C3-O4 0°; O2-C3-O5-C6 180°; C3-O5-C6-C7 -175°; O5-C6-C7-C8 67°; C6-C7-C8-C9 -84°    2.6
4          C1-O2-C3-O4 -1°; O2-C3-O5-C6 179°; C3-O5-C6-C7 -79°; O5-C6-C7-C8 -59°; C6-C7-C8-C9 94°    2.7

COC(=O)OCF:

conformer  shape                                                   ΔE (kJ/mol)
1          C1-O2-C3-O4 0°; O2-C3-O5-C6 -175°; C3-O5-C6-F7 83°      0.0
2          C1-O2-C3-O4 0°; O2-C3-O5-C6 -180°; C3-O5-C6-F7 179°     8.6
3          C1-O2-C3-O4 1°; O2-C3-O5-C6 5°; C3-O5-C6-F7 76°         12.5
4          C1-O2-C3-O4 -180°; O2-C3-O5-C6 -180°; C3-O5-C6-F7 179°  20.8

12
COC(=O)OCF conformer 1, 0.0 kJ/mol
C 0.4124 -0.9564 -2.0706
O 0.2933 -1.1175 -0.6509
C 0.0624 0.0151 -0.0056
O -0.0441 1.1067 -0.4893
O -0.0180 -0.2771 1.3099
C -0.3605 0.8041 2.1278
F -1.7164 0.9598 2.1256
H 1.2369 -0.2894 -2.3049
H 0.6005 -1.9509 -2.4562
H -0.5087 -0.5516 -2.4796
H 0.0880 1.7232 1.7644
H -0.0458 0.5340 3.1294

12
COC(=O)OCF conformer 2, 8.6 kJ/mol
C 2.1967 0.4285 0.6282
O 0.8261 0.2724 1.0162
C 0.0124 0.0056 0.0054
O 0.3221 -0.1102 -1.1520
O -1.2279 -0.1164 0.4842
C -2.1818 -0.4115 -0.5201
F -3.3612 -0.5185 0.1316
H 2.5618 -0.4822 0.1621
H 2.2989 1.2569 -0.0668
H 2.7314 0.6304 1.5480
H -1.9428 -1.3576 -0.9985
H -2.2357 0.4025 -1.2383

12
COC(=O)OCF conformer 3, 12.5 kJ/mol
C -1.9224 0.4686 0.0430
O -0.5209 0.2126 0.2091
C 0.1090 -0.0854 -0.9272
O -0.3824 -0.1297 -2.0135
O 1.4217 -0.3329 -0.7331
C 1.9308 -0.3514 0.5685
F 1.5827 -1.5180 1.1865
H -2.0715 1.3271 -0.6049
H -2.4096 -0.4006 -0.3880
H -2.2961 0.6661 1.0404
H 1.5493 0.4731 1.1609
H 3.0093 -0.3294 0.4583

12
COC(=O)OCF conformer 4, 20.8 kJ/mol
C 1.2928 1.5764 0.1124
O 1.4368 0.3941 -0.6872
C 0.4902 -0.5326 -0.6338
O 0.5280 -1.5494 -1.2661
O -0.5080 -0.1986 0.2061
C -1.5265 -1.1822 0.2719
F -2.4186 -0.7069 1.1708
H 0.3925 2.1174 -0.1633
H 1.2614 1.3228 1.1679
H 2.1720 2.1698 -0.1075
H -1.1149 -2.1228 0.6261
H -2.0057 -1.2881 -0.6973

COC(=O)OCN:

conformer  shape                                                                    ΔE (kJ/mol)
1          C1-O2-C3-O4 0°; O2-C3-O5-C6 -180°; C3-O5-C6-N7 -180°; O5-C6-N7-H13 62°   0.0
2          C1-O2-C3-O4 0°; O2-C3-O5-C6 1°; C3-O5-C6-N7 180°; O5-C6-N7-H13 61°       11.7
3          C1-O2-C3-O4 180°; O2-C3-O5-C6 180°; C3-O5-C6-N7 -179°; O5-C6-N7-H13 62°  14.1
4          C1-O2-C3-O4 -1°; O2-C3-O5-C6 179°; C3-O5-C6-N7 177°; O5-C6-N7-H13 -120°  15.7
5          C1-O2-C3-O4 1°; O2-C3-O5-C6 6°; C3-O5-C6-N7 69°; O5-C6-N7-H13 -106°      22.0

14
COC(=O)OCN conformer 1, 0.0 kJ/mol
C -0.8339 2.2194 1.5472
O 0.1275 1.5063 0.7638
C -0.3125 0.3320 0.3124
O -1.4055 -0.1321 0.5163
O 0.6559 -0.2363 -0.3977
C 0.2945 -1.5377 -0.9573
N 1.3739 -2.0730 -1.6943
H -0.3383 3.1359 1.8444
H -1.7189 2.4353 0.9552
H -1.1185 1.6375 2.4195
H -0.5728 -1.3923 -1.5941
H 0.0309 -2.1906 -0.1307
H 2.1864 -2.2243 -1.1157
H 1.6313 -1.4802 -2.4689

14
COC(=O)OCN conformer 2, 11.7 kJ/mol
C -0.3125 0.0482 -2.5063
O -0.1422 -0.1613 -1.0995
C -0.0466 0.9783 -0.3928
O -0.0951 2.0799 -0.8610
O 0.1101 0.7466 0.9081
C 0.1734 -0.6353 1.3838
N 0.3450 -0.6558 2.7860
H -0.3639 -0.9432 -2.9408
H -1.2282 0.6009 -2.6949
H 0.5305 0.6029 -2.9079
H 1.0105 -1.1214 0.8922
H -0.7529 -1.1300 1.1080
H -0.4272 -0.2141 3.2622
H 1.1992 -0.1957 3.0631

14
COC(=O)OCN conformer 3, 14.1 kJ/mol
C -1.7678 -1.1355 1.0417
O -0.7350 -0.5832 1.8624
C 0.2736 0.0624 1.2735
O 1.1712 0.5519 1.8997
O 0.1564 0.0914 -0.0599
C 1.2505 0.7972 -0.7324
N 1.0522 0.8016 -2.1298
H -1.3640 -1.8791 0.3603
H -2.2696 -0.3557 0.4754
H -2.4604 -1.5994 1.7344
H 2.1730 0.2873 -0.4732
H 1.2734 1.8089 -0.3401
H 0.2056 1.2816 -2.3944
H 1.0407 -0.1293 -2.5176

14
COC(=O)OCN conformer 4, 15.7 kJ/mol
C -1.3224 1.9158 -1.7153
O -0.6270 1.5893 -0.5091
C -0.2878 0.3034 -0.4174
O -0.5310 -0.5431 -1.2420
O 0.3587 0.1182 0.7260
C 0.7561 -1.2639 0.9511
N 1.4918 -1.3099 2.1593
H -0.6981 1.7089 -2.5804
H -1.5382 2.9753 -1.6447
H -2.2411 1.3409 -1.7918
H 1.3488 -1.5758 0.0958
H -0.1568 -1.8538 0.9826
H 2.4304 -1.6505 2.0626
H 1.0166 -1.7546 2.9232

COC(=O)OCNC(C)=O:

conformer  shape                                                                                      ΔE (kJ/mol)
1          C1-O2-C3-O4 0°; O2-C3-O5-C6 179°; C3-O5-C6-N7 68°; O5-C6-N7-C8 92°; C6-N7-C8-C9 -177°      0.0
2          C1-O2-C3-O4 -180°; O2-C3-O5-C6 -180°; C3-O5-C6-N7 68°; O5-C6-N7-C8 89°; C6-N7-C8-C9 -174°  9.7
3          C1-O2-C3-O4 1°; O2-C3-O5-C6 178°; C3-O5-C6-N7 -177°; O5-C6-N7-C8 85°; C6-N7-C8-C9 -173°    11.3
4          C1-O2-C3-O4 0°; O2-C3-O5-C6 180°; C3-O5-C6-N7 179°; O5-C6-N7-C8 76°; C6-N7-C8-C9 13°       15.2
5          C1-O2-C3-O4 -2°; O2-C3-O5-C6 -2°; C3-O5-C6-N7 72°; O5-C6-N7-C8 94°; C6-N7-C8-C9 -175°      19.0

19
COC(=O)OCNC(C)=O conformer 1, 0.0 kJ/mol
C 2.2011 0.8563 2.8374
O 1.8548 1.3163 1.5262
C 1.4368 0.3575 0.7107
O 1.3322 -0.8122 0.9932
O 1.1474 0.8990 -0.4694
C 0.6985 -0.0637 -1.4455
N -0.5690 -0.6165 -1.1314
C -1.7303 -0.0624 -1.6086
C -2.9967 -0.7216 -1.1263
O -1.7331 0.8624 -2.3943
H 1.3475 0.3772 3.3080
H 3.0264 0.1520 2.7833
H 2.4915 1.7455 3.3836
H 1.4435 -0.8501 -1.5132
H 0.6153 0.5021 -2.3647
H -0.6061 -1.3055 -0.4019
H -2.8465 -1.3262 -0.2348
H -3.7358 0.0491 -0.9300
H -3.3776 -1.3593 -1.9224

19
COC(=O)OCNC(C)=O conformer 2, 9.7 kJ/mol
C -2.5217 -1.8286 1.1894
O -1.7587 -0.9596 2.0381
C -1.1126 0.0596 1.4861
O -0.4489 0.8279 2.1297
O -1.2823 0.1199 0.1577
C -0.5785 1.2210 -0.4588
N 0.8293 1.0716 -0.4014
C 1.5136 0.4100 -1.3897
C 2.9826 0.2044 -1.1269
O 0.9717 0.0260 -2.4061
H -1.8823 -2.2967 0.4470
H -2.9372 -2.5747 1.8563
H -3.3168 -1.2788 0.6945
H -0.8777 2.1350 0.0434
H -0.8938 1.1965 -1.4942
H 1.2773 1.2613 0.4774
H 3.5382 0.5130 -2.0080
H 3.1580 -0.8590 -0.9764
H 3.3399 0.7511 -0.2578

19
COC(=O)OCNC(C)=O conformer 3, 11.3 kJ/mol
C 3.1852 2.3799 0.7325
O 2.1036 1.7729 0.0173
C 1.2138 1.1728 0.8028
O 1.2537 1.1206 2.0050
O 0.2644 0.6441 0.0328
C -0.7478 -0.0709 0.7781
N -1.6583 -0.6369 -0.1445
C -1.4023 -1.8584 -0.7274
C -2.3770 -2.2500 -1.8074
O -0.4835 -2.5610 -0.3670
H 3.7390 1.6279 1.2874
H 3.8108 2.8334 -0.0268
H 2.8090 3.1314 1.4211
H -1.2502 0.6296 1.4385
H -0.2725 -0.8618 1.3476
H -2.3361 -0.0361 -0.5774
H -3.3812 -2.3357 -1.3943
H -2.0732 -3.2037 -2.2231
H -2.3974 -1.4981 -2.5953

19
COC(=O)OCNC(C)=O conformer 4, 15.2 kJ/mol
C -0.7265 2.5953 -2.5772
O 0.1015 1.6912 -1.8357
C -0.5653 0.6812 -1.2882
O -1.7521 0.4908 -1.3638
O 0.3030 -0.0927 -0.6350
C -0.3187 -1.2328 0.0126
N 0.6754 -1.9960 0.6597
C 1.2863 -1.6538 1.8482
C 0.6479 -0.5437 2.6417
O 2.2734 -2.2491 2.2225
H -1.2269 2.0704 -3.3860
H -1.4693 3.0468 -1.9256
H -0.0506 3.3465 -2.9672
H -0.8170 -1.8284 -0.7461
H -1.0575 -0.8627 0.7161
H 1.2104 -2.6449 0.1062
H -0.3763 -0.7978 2.9119
H 1.2330 -0.3992 3.5423
H 0.6294 0.3791 2.0635